# Bonds broken and formed (calculated, isolated molecules, 298.15 K, bond dissociation enthalpies in kcal/mol, ±0.4 kcal/mol)

CC#CC(C)=N + [H][H] (hydrogen) → C (methane) + C#CC(C)=N; broken C-C in CC#CC(C)=N 125.7, H-H in [H][H] (hydrogen) 104.1; formed C-H in C (methane) 104.7, C-H in C#CC(C)=N 132.4; ΔH 229.8 - 237.1 = -7.3 kcal/mol